**Calculated reaction energies (isolated molecules, 298.15 K, ±0.7 kcal/mol)**

reaction: type, reaction enthalpy (kcal/mol)
C=COC(C=CC(=C)C)S(C)=O + BrBr (bromine) → C=COC(C(Br)C(Br)C(=C)C)S(C)=O: addition of bromine to the C=C bond, -19.2
C=COC(C=CC(=C)C)S(C)=O + [H][H] (hydrogen) → C=COC(CCC(=C)C)S(C)=O: hydrogenation of the C=C bond, -24.3
C=COC(C=CC(=C)C)S(C)=O + C (methane) → C=CC=CC(OC=C)S(C)=O + CC (ethane): exchange of groups with methane, 6.3
C=COC(C=CC(=C)C)S(C)=O + ClCl (chlorine) → C=COC(C=CC(=C)CCl)S(C)=O + Cl (hydrogen chloride): chlorination of a saturated carbon, -25.4
C=COC(C=CC(=C)C)S(C)=O + O (water) → C=C(C)C=CC(OCCO)S(C)=O: addition of water to the C=C bond, -6.4
C=COC(C=CC(=C)C)S(C)=O + O (water) → C=COC(C=CC(C)(C)O)S(C)=O: addition of water to the C=C bond, -11.4
C=COC(C=CC(=C)C)S(C)=O + C (methane) → C=CC(=C)C (isoprene) + C=COC(C)S(C)=O: exchange of groups with methane, 5.1
C=COC(C=CC(=C)C)S(C)=O + ClCl (chlorine) → C=COC(Cl)(C=CC(=C)C)S(C)=O + Cl (hydrogen chloride): chlorination of a saturated carbon, -28.9
C=COC(C=CC(=O)O)B(O)O + O (water) → C=COC(CC(O)C(=O)O)B(O)O: addition of water to the C=C bond, -6.8
C=COC(C=CC(=O)O)B(O)O + Br (hydrogen bromide) → O=C(O)C=CC(OCCBr)B(O)O: addition of hydrogen bromide to the C=C bond, -12.2
C=COC(C=CC(=O)O)B(O)O → C=COC(C=C)B(O)O + O=C=O (carbon dioxide): loss of carbon dioxide, -3.6
C=COC(C=CC(=O)O)B(O)O + CO (methanol) → C=COC(C=CC(=O)OC)B(O)O + O (water): esterification with methanol, -5.3
C=COC(C=CC(=O)O)B(O)O + O (water) → O=C(O)C=CC(OCCO)B(O)O: addition of water to the C=C bond, -5.7
C=COC(C=CC(=O)O)B(O)O + C (methane) → C=COC(C=CC)B(O)O + O=CO (formic acid): exchange of groups with methane, 10.5
C=COC(C=CC(=O)O)B(O)O + ClCl (chlorine) → C=COC(Cl)(C=CC(=O)O)B(O)O + Cl (hydrogen chloride): chlorination of a saturated carbon, -28.4
C=COC(C=CC(=O)O)B(O)O + [H][H] (hydrogen) → CCOC(C=CC(=O)O)B(O)O: hydrogenation of the C=C bond, -27.9